Calculated electron affinities of radicals (isolated molecules, 298.15 K, ±0.03 eV)

radical: anion | electron affinity (eV)
[NH]CC1CCC(c2ccccc2)C1=O: [NH-]CC1CCC(c2ccccc2)C1=O | 1.284
NC[C]1CCC(c2ccccc2)C1=O: NC[C-]1CCC(c2ccccc2)C1=O | 1.990
NCC1CC[C](c2ccccc2)C1=O: NCC1CC[C-](c2ccccc2)C1=O | 2.167
COC(C)(O)[CH]C(=O)O: COC(C)(O)[CH-]C(=O)O | 2.568
COC(C)(O)CC([O])=O: COC(C)(O)CC(=O)[O-] | 4.014